Calculated conformers (isolated molecules, atoms numbered as in the SMILES, hydrogens last, from a machine-learned potential, ±0.4 kJ/mol)

**C=C[C@@H](CC#N)O/C=C\C(=C)C**

conformer,shape,energy above the lowest (kJ/mol)
1,C1-C2-C3-C4 119°; C2-C3-C4-C5 -178°; C2-C3-O7-C8 72°; C3-O7-C8-C9 166°; C8-C9-C10-C11 178°,0.00
2,C1-C2-C3-C4 115°; C2-C3-C4-C5 -65°; C2-C3-O7-C8 67°; C3-O7-C8-C9 172°; C8-C9-C10-C11 180°,0.07
3,C1-C2-C3-C4 -121°; C2-C3-C4-C5 -63°; C2-C3-O7-C8 161°; C3-O7-C8-C9 159°; C8-C9-C10-C11 179°,0.55
4,C1-C2-C3-C4 -109°; C2-C3-C4-C5 63°; C2-C3-O7-C8 74°; C3-O7-C8-C9 -169°; C8-C9-C10-C11 -180°,1.14
5,C1-C2-C3-C4 112°; C2-C3-C4-C5 58°; C2-C3-O7-C8 165°; C3-O7-C8-C9 154°; C8-C9-C10-C11 177°,2.13

**C=NOC(=O)Cc1ccncc1**

conformer,shape,energy above the lowest (kJ/mol)
1,C1-N2-O3-C4 175°; N2-O3-C4-O5 179°; O3-C4-C6-C7 -76°; C4-C6-C7-C8 -55°,0.00
2,C1-N2-O3-C4 -175°; N2-O3-C4-O5 -179°; O3-C4-C6-C7 76°; C4-C6-C7-C8 60°,0.10
3,C1-N2-O3-C4 174°; N2-O3-C4-O5 0°; O3-C4-C6-C7 81°; C4-C6-C7-C8 61°,0.85
4,C1-N2-O3-C4 -174°; N2-O3-C4-O5 4°; O3-C4-C6-C7 92°; C4-C6-C7-C8 -115°,0.86
5,C1-N2-O3-C4 -180°; N2-O3-C4-O5 -180°; O3-C4-C6-C7 180°; C4-C6-C7-C8 90°,2.11

**CC#C[SiH2]COC(C)=O**

conformer,shape,energy above the lowest (kJ/mol)
1,C3-Si4-C5-O6 180°; Si4-C5-O6-C7 180°; C5-O6-C7-C8 180°,0.00
2,C3-Si4-C5-O6 -64°; Si4-C5-O6-C7 180°; C5-O6-C7-C8 -179°,1.19
3,C3-Si4-C5-O6 179°; Si4-C5-O6-C7 89°; C5-O6-C7-C8 179°,1.90
4,C3-Si4-C5-O6 -65°; Si4-C5-O6-C7 -85°; C5-O6-C7-C8 178°,2.38
5,C3-Si4-C5-O6 -64°; Si4-C5-O6-C7 -85°; C5-O6-C7-C8 180°,2.42

**N#CC[C@@H]1O[C@@H]1CCO**

conformer,shape,energy above the lowest (kJ/mol)
1,C2-C3-C4-O5 156°; O5-C6-C7-C8 54°; C6-C7-C8-O9 -73°; C7-C8-O9-H18 53°; hydrogen bond O9-H···O5 2.08 Å,0.00
2,C2-C3-C4-O5 177°; O5-C6-C7-C8 -154°; C6-C7-C8-O9 71°; C7-C8-O9-H18 -165°,0.85
3,C2-C3-C4-O5 -86°; O5-C6-C7-C8 -161°; C6-C7-C8-O9 65°; C7-C8-O9-H18 180°,2.50
4,C2-C3-C4-O5 155°; O5-C6-C7-C8 -164°; C6-C7-C8-O9 -63°; C7-C8-O9-H18 176°,3.03
5,C2-C3-C4-O5 157°; O5-C6-C7-C8 78°; C6-C7-C8-O9 64°; C7-C8-O9-H18 -175°,3.41

**N#CC[C@@H]1O[C@H]1CCO**

conformer,shape,energy above the lowest (kJ/mol)
1,C2-C3-C4-O5 161°; O5-C6-C7-C8 33°; C6-C7-C8-O9 -69°; C7-C8-O9-H18 56°; hydrogen bond O9-H···O5 2.05 Å,0.00
2,C2-C3-C4-O5 162°; O5-C6-C7-C8 -65°; C6-C7-C8-O9 71°; C7-C8-O9-H18 -44°; hydrogen bond O9-H···O5 2.11 Å,0.59
3,C2-C3-C4-O5 147°; O5-C6-C7-C8 156°; C6-C7-C8-O9 -66°; C7-C8-O9-H18 91°,0.62
4,C2-C3-C4-O5 164°; O5-C6-C7-C8 -74°; C6-C7-C8-O9 -63°; C7-C8-O9-H18 174°,1.61
5,C2-C3-C4-O5 161°; O5-C6-C7-C8 159°; C6-C7-C8-O9 62°; C7-C8-O9-H18 -172°,2.73

**N/C=C(/O)CC(F)F**

conformer,shape,energy above the lowest (kJ/mol)
1,H9-N1-C2-C3 4°; C2-C3-O4-H12 5°; C2-C3-C5-C6 -92°; C3-C5-C6-F7 -173°,0.00
2,H9-N1-C2-C3 -174°; C2-C3-O4-H12 -127°; C2-C3-C5-C6 96°; C3-C5-C6-F7 53°,1.21
3,H9-N1-C2-C3 -39°; C2-C3-O4-H12 126°; C2-C3-C5-C6 92°; C3-C5-C6-F7 173°,2.15
4,H9-N1-C2-C3 -138°; C2-C3-O4-H12 124°; C2-C3-C5-C6 -99°; C3-C5-C6-F7 66°,5.80
5,H9-N1-C2-C3 23°; C2-C3-O4-H12 -5°; C2-C3-C5-C6 81°; C3-C5-C6-F7 67°,6.87